**Enthalpies of isomers, computed (isolated molecules, 298.15 K)**

C14H19N4O4P (±1.4 kJ/mol):

| isomer | ΔH relative to the lowest isomer listed (kJ/mol) |
| --- | --- |
| C[P@@](CO)[C@@](C)(CCO)n1nnc(C(=O)Oc2ccccc2)n1 | 0.0 |
| C[P@@](CO)[C@](C)(CCO)n1nnc(C(=O)Oc2ccccc2)n1 | 1.9 |

C6H10ClNS (±0.8 kJ/mol):

| isomer | ΔH relative to the lowest isomer listed (kJ/mol) |
| --- | --- |
| N[C@@H]1C[C@@H]2S[C@H](Cl)C[C@H]12 | 0.0 |
| N[C@@H]1C[C@@H]2S[C@@H](Cl)C[C@H]12 | 2.8 |
| N[C@@H]1C[C@@H]2S[C@@H](Cl)C[C@@H]12 | 78.6 |
| N[C@@H]1C[C@H]2S[C@@H](Cl)C[C@H]12 | 84.1 |

C10H12FNO (±2 kJ/mol):

| isomer | ΔH relative to the lowest isomer listed (kJ/mol) |
| --- | --- |
| CC(=O)c1cc(F)c(C(C)C)cn1 | 0.0 |
| C#C[C@@H](F)O[C@@H]1CNC[C@H]1C#CC | 406.2 |

C15H15N3O2 (±4 kJ/mol):

| isomer | ΔH relative to the lowest isomer listed (kJ/mol) |
| --- | --- |
| CC(=O)Nc1c(C)cncc1CC(=O)c1cccnc1 | 0.0 |
| O=C(Nc1cccc(CO)c1)[C@@H]1CCc2cncnc21 | 0.9 |
| O=C(Oc1cnc2c(n1)CCCCC2)c1cccnc1 | 26.4 |
| C=Cc1cc(O)cc2nc3c(nc12)N[C@@H](C(C)=O)CC3 | 32.8 |
| CC(=O)c1cnn(C(=O)[C@@H]2CNCc3ccccc32)c1 | 71.9 |
| C=Cc1ccc(N)c([C@@H](O)c2ccc(C(C)=O)nc2)n1 | 73.6 |
| O=C(CCC(=O)c1ccccc1)NCc1cccnn1 | 94.1 |
| CC(=O)Nc1nccc(C#CC(C)C)c1C(=O)CC#N | 154.1 |
| C#CCCn1cnc(Oc2[nH]cc3c2[C@@H](C=O)CC3)c1 | 331.6 |